Computed reaction enthalpies from bond strengths (isolated molecules, 298.15 K, bond dissociation enthalpies in kJ/mol, from a machine-learned potential, ±2 kJ/mol)

CSCC(=O)N(C)CS + hydrogen, [H][H] -> CNCS + CSCC=O; broken N-C in CSCC(=O)N(C)CS 387, H-H in hydrogen, [H][H] 435; formed N-H in CNCS 401, C-H in CSCC=O 377; ΔH 822 - 778 = 44 kJ/mol